Relaxed molecules, calculated positions (Å). Atoms in the order of the SMILES, hydrogens last

## C=C(/C=C\C#CC)CCO

Double bonds: C1=C2, C3=C4
Triple bond: C5#C6

C3=C4 Z: C2 and C5 on the same side

22
C=C(/C=C\C#CC)CCO
C 1.581 -2.473 1.378
C 1.058 -1.477 0.642
C 1.059 -1.616 -0.812
C 0.640 -0.758 -1.767
C 0.047 0.528 -1.613
C -0.474 1.621 -1.599
C -1.101 2.938 -1.554
C 0.464 -0.263 1.297
C -1.061 -0.299 1.272
O -1.625 0.948 1.642
H 1.989 -3.360 0.912
H 1.615 -2.412 2.456
H 1.477 -2.549 -1.172
H 0.758 -1.076 -2.795
H -1.142 3.378 -2.549
H -0.540 3.614 -0.909
H -2.120 2.871 -1.175
H 0.797 0.637 0.780
H 0.804 -0.196 2.330
H -1.427 -1.026 1.996
H -1.414 -0.604 0.285
H -1.383 1.574 0.957

## NCc1ccc(OC(F)(F)F)[nH]1

Aromatic bonds: C3:C4, C3:N12, C4:C5, C5:C6, C6:N12

19
NCc1ccc(OC(F)(F)F)[nH]1
N -0.879 2.208 -1.589
C -1.588 0.926 -1.624
C -0.884 -0.058 -0.754
C -0.681 -1.412 -0.869
C 0.012 -1.853 0.297
C 0.205 -0.736 1.058
O 0.795 -0.577 2.293
C 2.146 -0.503 2.285
F 2.539 -0.276 3.524
F 2.715 -1.626 1.858
F 2.590 0.486 1.509
N -0.341 0.346 0.437
H -1.413 2.920 -2.068
H 0.010 2.126 -2.067
H -2.596 1.107 -1.248
H -1.688 0.491 -2.623
H -1.004 -2.025 -1.693
H 0.332 -2.849 0.542
H -0.269 1.305 0.728

## CC(=O)N[C@H]1C[C@@H]1C#N

Double bond: C2=O3
Triple bond: C8#N9

17
CC(=O)N[C@H]1C[C@@H]1C#N
C 1.656 1.735 1.725
C 0.515 1.368 0.810
O -0.243 2.189 0.336
N 0.390 0.025 0.551
C -0.753 -0.482 -0.133
C -0.910 -0.148 -1.572
C -0.497 -1.548 -1.176
C -1.445 -2.622 -1.295
N -2.218 -3.478 -1.381
H 2.445 0.988 1.732
H 2.057 2.694 1.412
H 1.267 1.845 2.737
H 0.926 -0.614 1.112
H -1.660 -0.586 0.448
H -1.914 -0.011 -1.944
H -0.149 0.471 -2.016
H 0.533 -1.824 -1.344

## C#C[C@H](C=O)/C=C\CCO

Double bonds: C4=O5, C6=C7
Triple bond: C1#C2

C3 [C@H]: H12, C4, C6 anticlockwise seen from C2
C6=C7 Z: C3 and C8 on the same side

20
C#C[C@H](C=O)/C=C\CCO
C 1.209 3.035 1.987
C 0.936 2.144 1.223
C 0.594 1.103 0.252
C 1.040 1.550 -1.142
O 0.480 1.215 -2.154
C -0.869 0.761 0.275
C -1.385 -0.461 0.424
C -0.630 -1.745 0.569
C -0.389 -2.407 -0.787
O 0.495 -1.657 -1.593
H 1.448 3.806 2.676
H 1.197 0.213 0.459
H 1.934 2.195 -1.165
H -1.537 1.603 0.141
H -2.465 -0.546 0.385
H 0.337 -1.592 1.049
H -1.199 -2.432 1.199
H 0.083 -3.377 -0.642
H -1.343 -2.571 -1.297
H 0.063 -0.838 -1.862